## Reaction enthalpies from bond strengths (calculated, gas phase, 298.15 K, bond dissociation enthalpies in kcal/mol, machine-learned potential, ±0.5 kcal/mol)

CC(=O)OCCC=O + C → CC(C)=O + O=CCCO; broken C-O in CC(=O)OCCC=O 99.9, C-H in C 104.7; formed C-C in CC(C)=O 84.2, O-H in O=CCCO 107.6; ΔH 204.6 - 191.8 = 12.8 kcal/mol

O=CCC(=O)Nc1cccc(C(F)(F)F)c1 + F → Fc1cccc(C(F)(F)F)c1 + NC(=O)CC=O; broken C-N in O=CCC(=O)Nc1cccc(C(F)(F)F)c1 113.1, F-H in F 136.3; formed C-F in Fc1cccc(C(F)(F)F)c1 126.3, N-H in NC(=O)CC=O 114.3; ΔH 249.4 - 240.6 = 8.8 kcal/mol

O=CCNC(=O)NCBr + OO → O + O=C(O)CNC(=O)NCBr; broken H-C in O=CCNC(=O)NCBr 92.0, O-O in OO 50.1; formed H-O in O 118.6, C-O in O=C(O)CNC(=O)NCBr 110.7; ΔH 142.1 - 229.3 = -87.2 kcal/mol

NCCc1ccc([N+](=O)[O-])cc1 + CCl → CCN + O=[N+]([O-])c1ccc(CCl)cc1; broken C-C in NCCc1ccc([N+](=O)[O-])cc1 70.6, C-Cl in CCl 83.6; formed C-C in CCN 82.5, C-Cl in O=[N+]([O-])c1ccc(CCl)cc1 70.1; ΔH 154.2 - 152.6 = 1.6 kcal/mol

C#CCc1ccc(F)s1 + S → C#CCS + Fc1cccs1; broken C-C in C#CCc1ccc(F)s1 95.3, S-H in S 90.9; formed C-S in C#CCS 61.5, C-H in Fc1cccs1 118.0; ΔH 186.2 - 179.5 = 6.7 kcal/mol

O=C(CCO)CCF + Br → OCCBr + O=CCCF; broken C-C in O=C(CCO)CCF 86.9, Br-H in Br 87.2; formed C-Br in OCCBr 72.4, C-H in O=CCCF 89.8; ΔH 174.1 - 162.2 = 11.9 kcal/mol